Computed geometry (isolated molecules, Å, at the energy minimum):

30
C15H13FO
C 1.55 -2.33 -2.19
C 1.87 -2.84 -4.54
H 0.91 -1.50 -5.91
H -2.27 3.15 1.29
F 2.83 -4.17 -2.87
C -1.65 2.63 5.14
C 0.30 -0.46 -0.18
C 0.76 -1.22 -2.52
C -0.01 0.17 2.18
H -2.18 3.39 5.69
C -1.11 1.51 0.53
C 1.09 -1.74 -4.87
O -1.91 2.88 3.77
H -0.58 2.69 5.35
H -0.43 0.47 -1.92
C 2.08 -3.10 -3.20
H -2.01 1.64 5.43
H -0.06 -0.08 -4.14
H 0.90 -1.27 0.22
C 0.17 -0.34 -1.51
C 0.54 -0.94 -3.87
H 1.76 -2.60 -1.17
C -0.28 0.42 0.83
H -1.35 1.74 -0.50
H 2.31 -3.48 -5.30
C -1.35 2.04 2.87
C -0.53 0.96 3.20
C -1.64 2.31 1.53
H 0.62 -0.67 2.44
H -0.30 0.73 4.22

Structure: COc1ccc(/C=C/c2cccc(F)c2)cc1

30
C15H13FO
C -1.17 -1.55 0.63
H -1.38 -4.99 2.35
C 0.93 2.26 -2.66
C -0.20 2.71 -0.49
H -1.18 -2.37 -0.07
H 0.27 2.99 -3.11
C -1.27 -1.77 2.00
H 1.63 0.83 0.34
C 1.68 1.06 -0.72
H -1.38 -0.87 3.93
C 2.74 0.68 -2.87
C -1.06 -0.25 0.14
H -0.39 -4.14 1.15
C 0.81 1.98 -1.29
C -1.28 -0.68 2.87
H -1.57 2.95 1.04
H -2.17 -4.11 1.02
C 2.62 0.43 -1.51
C -1.05 0.85 1.00
O -1.37 -2.99 2.58
H -0.32 3.75 -0.75
H -0.99 -0.09 -0.92
C -1.19 0.61 2.38
C -1.32 -4.11 1.71
H 1.95 1.83 -4.49
C 1.88 1.61 -3.44
C -0.95 2.23 0.52
H 3.49 0.16 -3.45
F 3.45 -0.46 -0.95
H -1.20 1.44 3.06

Structure: COc1ccc(/C=C\c2cccc(F)c2)cc1

31
C10H8F2N4O6S
H 2.69 2.56 -1.92
O -2.35 -2.97 0.16
C -1.32 -0.81 2.40
C -0.24 0.30 -1.13
C 0.07 0.46 1.08
H -2.96 -1.82 -2.50
N -0.72 -3.24 -1.39
F 3.83 1.74 -0.50
C 1.98 1.78 2.07
C -1.80 -2.62 -0.88
S -1.21 -0.37 -2.49
N 0.79 1.05 -1.47
C 1.19 1.27 0.89
H 2.03 1.00 2.82
H 2.99 2.04 1.78
N -0.66 -0.02 0.08
O -0.30 0.16 2.33
O -0.32 -1.17 -3.29
F 2.67 3.55 -0.19
H -1.52 -2.56 1.76
O -1.95 0.70 -3.08
H -0.35 -4.03 -0.90
C 1.50 1.53 -0.44
H -2.99 -0.86 -1.01
C 1.33 2.95 2.67
O -2.42 -0.53 2.73
O -0.80 -1.98 2.09
C 2.68 2.37 -0.85
H -0.29 -2.90 -2.24
N 0.82 3.88 3.13
C -2.36 -1.45 -1.67

Structure: N#CCc1c(OC(=O)O)nc(S(=O)(=O)CC(N)=O)nc1C(F)F

28
C10H15NO2
C -2.46 4.24 -0.10
C -1.49 2.29 0.15
H -1.38 4.86 -1.88
O -0.63 -1.35 1.76
H 2.15 -0.22 -0.95
H -0.16 2.40 -1.55
O -2.43 3.13 0.69
C -0.93 2.85 -0.95
H -1.00 1.19 1.90
H 3.53 -2.32 -1.10
H -0.52 -3.43 1.58
H 3.20 -1.66 -2.70
H 0.92 -0.94 -1.95
H 2.29 -3.05 -2.12
H 1.82 -2.02 0.76
C 1.05 -1.79 0.01
C 2.74 -2.11 -1.82
N -0.27 0.23 0.17
C -1.29 1.00 0.86
C 0.02 -0.90 0.65
H 0.59 -2.74 -0.25
C -1.56 4.13 -1.11
H -0.94 -2.76 3.16
C -0.31 -2.63 2.29
H -2.23 0.45 0.90
C 1.70 -1.17 -1.22
H 0.74 -2.69 2.60
H -3.15 5.00 0.19

Structure: CCC/C(=N/Cc1ccco1)OC

11
C4H5BrS
H -0.42 -0.06 -1.54
H -0.27 -1.53 1.34
C 0.99 1.62 -1.05
H -1.66 -1.65 0.23
C 1.50 0.53 -0.57
S -1.07 0.65 0.69
H 1.08 2.63 -1.40
C 0.02 0.50 -0.73
Br 2.96 -0.41 0.02
H -1.90 -1.18 1.92
C -1.23 -1.10 1.07

Structure: CS[C@H]1C=C1Br

30
C13H14OS2
H 0.31 2.15 0.10
C 0.47 -0.51 -2.94
H -0.60 -0.09 4.99
C 0.92 -1.77 -2.71
H -2.82 -0.72 4.12
C -0.20 0.93 1.77
C 0.09 0.68 3.11
C -0.84 0.09 3.96
H -0.09 -3.45 -1.59
C 0.82 1.53 0.85
H 1.97 0.34 -4.14
H 2.25 -0.09 0.83
O -0.76 -0.35 -2.38
H 1.06 0.97 3.50
C 1.08 0.66 -3.60
H 1.87 -2.16 -3.03
H 0.95 -0.28 -0.34
H 0.39 1.13 -4.30
C -0.10 -2.44 -1.96
H 1.50 2.18 1.40
C 1.61 0.45 0.13
S 2.76 1.10 -1.12
H -3.37 -0.30 1.74
C -1.46 0.56 1.29
C -1.09 -1.53 -1.79
H -2.04 -1.56 -1.30
C -2.40 -0.03 2.13
S 1.52 2.01 -2.45
C -2.09 -0.27 3.46
H -1.70 0.76 0.25

Structure: c1ccc(CCSSCc2ccco2)cc1